Electron affinities of radicals, calculated (gas phase, 298.15 K, machine-learned potential, ±0.02 eV):

radical: anion | electron affinity (eV)
C[N]Nc1ccccn1: C[N-]Nc1ccccn1 | 0.676
CN[N]c1ccccn1: CN[N-]c1ccccn1 | 1.280
NCCN[CH]C(=O)O: NCCN[CH-]C(=O)O | 1.379
COC(=O)[CH]C(C)C: COC(=O)[CH-]C(C)C | 1.589
[NH]CCNCC(=O)O: [NH-]CCNCC(=O)O | 1.593
[NH]Cc1cnnc(S)c1: [NH-]Cc1cnnc(S)c1 | 1.620
[CH2]C(=O)C(CC)=NC: [CH2-]C(=O)C(CC)=NC | 2.104
CN1CCC(S)C1(C)[O]: CN1CCC(S)C1(C)[O-] | 2.360
CN1CCC([S])C1(C)O: CN1CCC([S-])C1(C)O | 2.606
NCc1cnnc([S])c1: NCc1cnnc([S-])c1 | 2.923